**Electron affinities of radicals (calculated, isolated molecules, 298.15 K, ±1.7 kJ/mol)**

radical: anion | electron affinity (kJ/mol)
[O]C=CCO: [O-]C=CCO | 217